## Proton affinities, calculated (gas phase, 298.15 K, from a machine-learned potential, ±0.6 kcal/mol)

### CS(=O)(=O)C1CC(=O)N(F)C1

{"ion_formed": "CS(=O)(=O)C1CC(=[OH+])N(F)C1", "atom": "O", "proton_affinity_kcal_per_mol": 201.0}
{"ion_formed": "CS(=O)(=[OH+])C1CC(=O)N(F)C1", "atom": "O", "proton_affinity_kcal_per_mol": 185.1}

### NCN(Cn1nnc2c(C=O)cccc21)C1CCC(C(=O)O)C1

{"ion_formed": "[NH3+]CN(Cn1nnc2c(C=O)cccc21)C1CCC(C(=O)O)C1", "atom": "N", "proton_affinity_kcal_per_mol": 240.4}
{"ion_formed": "NC[NH+](Cn1nnc2c(C=O)cccc21)C1CCC(C(=O)O)C1", "atom": "N", "proton_affinity_kcal_per_mol": 234.1}
{"ion_formed": "NCN(Cn1n[nH+]c2c(C=O)cccc21)C1CCC(C(=O)O)C1", "atom": "N", "proton_affinity_kcal_per_mol": 231.4}
{"ion_formed": "NCN(Cn1nnc2c(C=[OH+])cccc21)C1CCC(C(=O)O)C1", "atom": "O", "proton_affinity_kcal_per_mol": 216.9}
{"ion_formed": "NCN(Cn1nnc2c(C=O)cccc21)C1CCC(C(O)=[OH+])C1", "atom": "O", "proton_affinity_kcal_per_mol": 214.9}